Calculated bond dissociation enthalpies (isolated molecules, 298.15 K, machine-learned potential, ±0.5 kcal/mol)

CP(C)CC(Cl)CN:

bond: radicals formed, bond dissociation enthalpy (kcal/mol)
- C-P: [CH3] + C[P]CC(Cl)CN, 74.1
- C-P: C[P]C + [CH2]C(Cl)CN, 72.3
- C-C: [CH2]P(C)C + NC[CH]Cl, 83.4
- C-Cl: CP(C)C[CH]CN + [Cl], 84.1
- C-C: CP(C)C[CH]Cl + [CH2]N, 80.5
- C-N: [CH2]C(Cl)CP(C)C + [NH2], 86.4
- C-H: [CH2]P(C)CC(Cl)CN + [H], 97.6
- C-H: CP(C)[CH]C(Cl)CN + [H], 94.2
- C-H: CP(C)C[C](Cl)CN + [H], 94.5
- C-H: CP(C)CC(Cl)[CH]N + [H], 90.3
- N-H: CP(C)CC(Cl)C[NH] + [H], 101.3

CS(=O)(=O)C(Cl)CBr:

- C-S: [CH3] + O=[S](=O)C(Cl)CBr, 72.9
- C-S: C[S](=O)=O + Cl[CH]CBr, 61.9
- C-Cl: CS(=O)(=O)[CH]CBr + [Cl], 77.9
- C-C: CS(=O)(=O)[CH]Cl + [CH2]Br, 86.6
- C-Br: [CH2]C(Cl)S(C)(=O)=O + [Br], 68.6
- C-H: [CH2]S(=O)(=O)C(Cl)CBr + [H], 105.0
- C-H: CS(=O)(=O)[C](Cl)CBr + [H], 93.0
- C-H: CS(=O)(=O)C(Cl)[CH]Br + [H], 98.7

CS(=O)(=O)C(Cl)CC1CCC1:

- C-S: [CH3] + O=[S](=O)C(Cl)CC1CCC1, 72.9
- C-S: C[S](=O)=O + Cl[CH]CC1CCC1, 66.9
- C-Cl: CS(=O)(=O)[CH]CC1CCC1 + [Cl], 82.0
- C-C: CS(=O)(=O)[CH]Cl + [CH2]C1CCC1, 89.7
- C-C: [CH2]C(Cl)S(C)(=O)=O + [CH]1CCC1, 92.1
- C-H: [CH2]S(=O)(=O)C(Cl)CC1CCC1 + [H], 104.9
- C-H: CS(=O)(=O)[C](Cl)CC1CCC1 + [H], 95.9
- C-H: CS(=O)(=O)C(Cl)[CH]C1CCC1 + [H], 98.0
- C-H: CS(=O)(=O)C(Cl)C[C]1CCC1 + [H], 99.0
- C-H: CS(=O)(=O)C(Cl)CC1[CH]CC1 + [H], 100.7
- C-H: CS(=O)(=O)C(Cl)CC1C[CH]C1 + [H], 100.3

CS(=O)C(Cl)CC(F)F:

- C-S: [CH3] + O=[S]C(Cl)CC(F)F, 55.5
- C-S: C[S]=O + FC(F)C[CH]Cl, 49.8
- C-Cl: CS(=O)[CH]CC(F)F + [Cl], 80.6
- C-C: CS(=O)[CH]Cl + [CH2]C(F)F, 90.1
- C-C: [CH2]C(Cl)S(C)=O + F[CH]F, 94.0
- C-F: CS(=O)C(Cl)C[CH]F + [F], 120.6
- C-H: [CH2]S(=O)C(Cl)CC(F)F + [H], 102.1
- C-H: CS(=O)[C](Cl)CC(F)F + [H], 95.6
- C-H: CS(=O)C(Cl)[CH]C(F)F + [H], 100.7
- C-H: CS(=O)C(Cl)C[C](F)F + [H], 102.0

CS(=O)C(Cl)CCc1ccccc1:

- C-S: [CH3] + O=[S]C(Cl)CCc1ccccc1, 55.3
- C-S: C[S]=O + Cl[CH]CCc1ccccc1, 51.4
- C-Cl: CS(=O)[CH]CCc1ccccc1 + [Cl], 81.4
- C-C: CS(=O)[CH]Cl + [CH2]Cc1ccccc1, 91.1
- C-C: [CH2]C(Cl)S(C)=O + [CH2]c1ccccc1, 78.6
- C-C: [CH2]CC(Cl)S(C)=O + [c]1ccccc1, 104.5
- C-H: [CH2]S(=O)C(Cl)CCc1ccccc1 + [H], 101.8
- C-H: CS(=O)[C](Cl)CCc1ccccc1 + [H], 94.1
- C-H: CS(=O)C(Cl)[CH]Cc1ccccc1 + [H], 97.8
- C-H: CS(=O)C(Cl)C[CH]c1ccccc1 + [H], 88.7
- C-H: CS(=O)C(Cl)CCc1[c]cccc1 + [H], 112.9
- C-H: CS(=O)C(Cl)CCc1c[c]ccc1 + [H], 112.6
- C-H: CS(=O)C(Cl)CCc1cc[c]cc1 + [H], 113.0

CS(=O)C(Cl)CO:

- C-S: [CH3] + O=[S]C(Cl)CO, 56.8
- C-S: C[S]=O + OC[CH]Cl, 53.1
- C-Cl: CS(=O)[CH]CO + [Cl], 82.1
- C-C: CS(=O)[CH]Cl + [CH2]O, 88.2
- C-O: [CH2]C(Cl)S(C)=O + [OH], 95.8
- C-H: [CH2]S(=O)C(Cl)CO + [H], 102.1
- C-H: CS(=O)[C](Cl)CO + [H], 96.8
- C-H: CS(=O)C(Cl)[CH]O + [H], 93.0
- O-H: CS(=O)C(Cl)C[O] + [H], 109.2

CS(=O)CC(Cl)C(N)=O:

- C-S: [CH3] + NC(=O)C(Cl)C[S]=O, 54.6
- C-S: C[S]=O + [CH2]C(Cl)C(N)=O, 53.9
- C-C: [CH2]S(C)=O + NC(=O)[CH]Cl, 82.4
- C-Cl: CS(=O)C[CH]C(N)=O + [Cl], 74.5
- C-C: CS(=O)C[CH]Cl + N[C]=O, 82.4
- C-N: CS(=O)CC(Cl)[C]=O + [NH2], 102.5
- C-H: [CH2]S(=O)CC(Cl)C(N)=O + [H], 101.6
- C-H: CS(=O)[CH]C(Cl)C(N)=O + [H], 98.0
- C-H: CS(=O)C[C](Cl)C(N)=O + [H], 89.3
- N-H: CS(=O)CC(Cl)C([NH])=O + [H], 114.9

CS(=O)CC(Cl)C1CC1:

- C-S: [CH3] + O=[S]CC(Cl)C1CC1, 54.8
- C-S: C[S]=O + [CH2]C(Cl)C1CC1, 54.2
- C-C: [CH2]S(C)=O + Cl[CH]C1CC1, 86.3
- C-Cl: CS(=O)C[CH]C1CC1 + [Cl], 81.1
- C-C: CS(=O)C[CH]Cl + [CH]1CC1, 97.0
- C-H: [CH2]S(=O)CC(Cl)C1CC1 + [H], 101.8
- C-H: CS(=O)[CH]C(Cl)C1CC1 + [H], 98.5
- C-H: CS(=O)C[C](Cl)C1CC1 + [H], 93.5
- C-H: CS(=O)CC(Cl)[C]1CC1 + [H], 106.7
- C-H: CS(=O)CC(Cl)C1[CH]C1 + [H], 109.5